## Calculated deprotonation enthalpies (gas phase, 298.15 K, ±2 kJ/mol)

### NC(F)C(=O)OCC1CC1

ion formed: atom, deprotonation enthalpy (kJ/mol)
N[C-](F)C(=O)OCC1CC1: C, 1570

### NS(=O)(=O)Cc1ccc(C(F)(F)F)cc1

[NH-]S(=O)(=O)Cc1ccc(C(F)(F)F)cc1: N, 1410
NS(=O)(=O)[CH-]c1ccc(C(F)(F)F)cc1: C, 1444

### C=CC(O)C(=O)OC

C=C[C-](O)C(=O)OC: C, 1483
C=CC([O-])C(=O)OC: O, 1531